**Computed reaction thermochemistry (gas phase, 298.15 K, machine-learned potential, ±0.04 eV)**

| reaction | heat of reaction (eV) | ΔG (eV) |
| --- | --- | --- |
| O=[N+]([O-])c1n[nH]cc1C#Cc1ccccc1 + nitric acid (O[N+](=O)[O-]) = O=[N+]([O-])c1ccccc1C#Cc1c[nH]nc1[N+](=O)[O-] + water (O) | -1.171 | -1.094 |
| O=[N+]([O-])c1n[nH]cc1C#Cc1ccccc1 + methane (C) = ethynylbenzene (C#Cc1ccccc1) + Cc1c[nH]nc1[N+](=O)[O-] | 0.248 | 0.170 |
| O=[N+]([O-])c1n[nH]cc1C#Cc1ccccc1 + methane (C) = C#Cc1c[nH]nc1[N+](=O)[O-] + toluene (Cc1ccccc1) | 0.413 | 0.291 |
| O=[N+]([O-])c1n[nH]cc1C#Cc1ccccc1 + 3 hydrogen ([H][H]) = Nc1n[nH]cc1C#Cc1ccccc1 + 2 water (O) | -5.109 | -4.981 |